Conformers (calculated, isolated molecules, atoms numbered as in the SMILES, hydrogens last, ±0.4 kJ/mol):

C=C[C@H](C=O)S/C=C/[N+](=O)[O-]:

| conformer | shape | ΔE (kJ/mol) |
| --- | --- | --- |
| 1 | C1-C2-C3-C4 -126°; C2-C3-C4-O5 138°; C2-C3-S6-C7 -178°; C3-S6-C7-C8 -180°; C7-C8-N9-O10 2° | 0.0 |
| 2 | C1-C2-C3-C4 -128°; C2-C3-C4-O5 -19°; C2-C3-S6-C7 62°; C3-S6-C7-C8 -164°; C7-C8-N9-O10 -180° | 0.2 |
| 3 | C1-C2-C3-C4 -14°; C2-C3-C4-O5 131°; C2-C3-S6-C7 -168°; C3-S6-C7-C8 -179°; C7-C8-N9-O10 -179° | 3.1 |
| 4 | C1-C2-C3-C4 -130°; C2-C3-C4-O5 -7°; C2-C3-S6-C7 -68°; C3-S6-C7-C8 -168°; C7-C8-N9-O10 -180° | 3.2 |

C=C[C@H](C=O)S/C=C\[N+](=O)[O-]:

| conformer | shape | ΔE (kJ/mol) |
| --- | --- | --- |
| 1 | C1-C2-C3-C4 -126°; C2-C3-C4-O5 140°; C2-C3-S6-C7 -178°; C3-S6-C7-C8 178°; C7-C8-N9-O10 -179° | 0.0 |
| 2 | C1-C2-C3-C4 -129°; C2-C3-C4-O5 -23°; C2-C3-S6-C7 66°; C3-S6-C7-C8 -177°; C7-C8-N9-O10 178° | 1.5 |
| 3 | C1-C2-C3-C4 2°; C2-C3-C4-O5 -28°; C2-C3-S6-C7 64°; C3-S6-C7-C8 180°; C7-C8-N9-O10 -179° | 3.0 |

CC(C)c1cc2ccnc(F)c2cc1C(F)F:

| conformer | shape | ΔE (kJ/mol) |
| --- | --- | --- |
| 1 | C1-C2-C4-C5 -74°; C13-C14-C15-F16 123° | 0.0 |
| 2 | C1-C2-C4-C5 -62°; C13-C14-C15-F16 120° | 0.0 |
| 3 | C1-C2-C4-C5 51°; C13-C14-C15-F16 -3° | 2.2 |
| 4 | C1-C2-C4-C5 -123°; C13-C14-C15-F16 -32° | 12.8 |

C=C(C)[C@H]1CC[C@H](S(C)(=O)=O)C1:

| conformer | shape | ΔE (kJ/mol) |
| --- | --- | --- |
| 1 | C1-C2-C4-C5 2°; C6-C7-S8-C9 61° | 0.0 |
| 2 | C1-C2-C4-C5 -1°; C6-C7-S8-C9 173° | 0.9 |
| 3 | C1-C2-C4-C5 -120°; C6-C7-S8-C9 174° | 1.5 |
| 4 | C1-C2-C4-C5 131°; C6-C7-S8-C9 174° | 2.3 |
| 5 | C1-C2-C4-C5 2°; C6-C7-S8-C9 -66° | 5.9 |

C=C(C)[C@H]1CC[C@@H](S(C)(=O)=O)C1:

| conformer | shape | ΔE (kJ/mol) |
| --- | --- | --- |
| 1 | C1-C2-C4-C5 130°; C6-C7-S8-C9 179° | 0.0 |
| 2 | C1-C2-C4-C5 130°; C6-C7-S8-C9 -69° | 1.0 |
| 3 | C1-C2-C4-C5 -119°; C6-C7-S8-C9 178° | 1.5 |
| 4 | C1-C2-C4-C5 2°; C6-C7-S8-C9 -69° | 2.2 |
| 5 | C1-C2-C4-C5 -120°; C6-C7-S8-C9 -69° | 2.4 |

CC(C)[C@H](O)C(=O)CCC#N:

| conformer | shape | ΔE (kJ/mol) |
| --- | --- | --- |
| 1 | C1-C2-C4-O5 -58°; C2-C4-O5-H20 -126°; C2-C4-C6-O7 124°; C4-C6-C8-C9 -172°; C6-C8-C9-C10 -179°; hydrogen bond O5-H···O7 1.99 Å | 0.0 |
| 2 | C1-C2-C4-O5 -58°; C2-C4-O5-H20 -114°; C2-C4-C6-O7 114°; C4-C6-C8-C9 163°; C6-C8-C9-C10 -70°; hydrogen bond O5-H···O7 2.00 Å | 1.9 |
| 3 | C1-C2-C4-O5 -63°; C2-C4-O5-H20 60°; C2-C4-C6-O7 -67°; C4-C6-C8-C9 -168°; C6-C8-C9-C10 70° | 9.8 |
| 4 | C1-C2-C4-O5 -161°; C2-C4-O5-H20 -127°; C2-C4-C6-O7 118°; C4-C6-C8-C9 -153°; C6-C8-C9-C10 70°; hydrogen bond O5-H···O7 1.98 Å | 10.5 |